Tautomers, computed (gas phase, 298.15 K, ±1.5 kJ/mol):

| tautomer A | tautomer B | ΔH (A to B) (kJ/mol) | ΔG (A to B) (kJ/mol) | B at equilibrium (%) |
| --- | --- | --- | --- | --- |
| C[Si](C)(C)C(O)=C1CC1 | C[Si](C)(C)C(=O)C1CC1 | -73.7 | -74.1 | >99 |
| N#CC=C(O)C1CC1 | N#CCC(=O)C1CC1 | -25.6 | -27.5 | >99 |
| N#CCC(O)=C1CC1 | N#CCC(=O)C1CC1 | -89.8 | -89.4 | >99 |